**Computed tautomers (isolated molecules, 298.15 K, ±1.5 to 4 kJ/mol)**

tautomer A: tautomer B | ΔH (A to B) (kJ/mol) | ΔG (A to B) (kJ/mol)
- C=CC(CF)SC=CN=C(C)O: C=CC(CF)SC=CNC(C)=O | -57 | -60
- C=CC(CF)SC=CNC(=C)O: C=CC(CF)SC=CNC(C)=O | -106 | -109
- C=C(O)NCOC(=O)c1cccc(CN)c1: CC(=O)NCOC(=O)c1cccc(CN)c1 | -102 | -108
- CC(O)=NCOC(=O)c1cccc(CN)c1: CC(=O)NCOC(=O)c1cccc(CN)c1 | -56 | -61
- COC(O)=C(C)CC=C(N)O: COC(=O)C(C)CCC(N)=O | -208 | -205
- COC(O)=C(C)CCC(=N)O: COC(=O)C(C)CCC(N)=O | -167 | -164
- COC(O)=C(C)CCC(N)=O: COC(=O)C(C)CCC(N)=O | -118 | -113
- COC(=O)C(C)CCC(=N)O: COC(=O)C(C)CCC(N)=O | -55 | -53
- CSC=C(O)N(C)CN: CSCC(=O)N(C)CN | -79 | -79
- OC(O)=CC1C=C1OC(F)(F)F: O=C(O)CC1C=C1OC(F)(F)F | -101 | -100
- COC(=O)COC(O)C(=O)S: COC(=O)COC(=O)C(O)S | -24 | -27
- COC(O)=COC(O)C(=O)S: COC(=O)COC(=O)C(O)S | -141 | -143
- COC(=O)COC(O)=C(O)S: COC(=O)COC(=O)C(O)S | -99 | -101
- COC(O)=COC(O)=C(O)S: COC(=O)COC(=O)C(O)S | -218 | -218
- CC(O)=Cc1cccs1: 2-(2-oxopropyl)thiophene, CC(=O)Cc1cccs1 | -23 | -27
- C=C(O)Cc1cccs1: 2-(2-oxopropyl)thiophene, CC(=O)Cc1cccs1 | -47 | -50
- CCN=C(O)NCBr: CCNC(=O)NCBr | -72 | -71
- CCNC(O)=NCBr: CCNC(=O)NCBr | -56 | -56
- C=C(O)Nc1ccc(CO)nc1: CC(=O)Nc1ccc(CO)nc1 | -101 | -104
- CC(O)=Nc1ccc(CO)nc1: CC(=O)Nc1ccc(CO)nc1 | -45 | -47
- COC(=O)CNC(O)C(N)=Cc1ccccc1: COC(=O)CNC(=O)C(N)Cc1ccccc1 | -105 | -107
- COC(O)=CNC(O)C(=N)Cc1ccccc1: COC(=O)CNC(=O)C(N)Cc1ccccc1 | -203 | -203
- COC(O)=CN=C(O)C(N)Cc1ccccc1: COC(=O)CNC(=O)C(N)Cc1ccccc1 | -140 | -140
- COC(O)=CNC(O)=C(N)Cc1ccccc1: COC(=O)CNC(=O)C(N)Cc1ccccc1 | -223 | -220
- OC(Oc1cncnc1C=Nc1ccccc1)=C1CCCCC1: O=C(Oc1cncnc1C=Nc1ccccc1)C1CCCCC1 | -111 | -108
- O=Cc1cccc(N=C(O)CC(F)(F)F)c1: O=Cc1cccc(NC(=O)CC(F)(F)F)c1 | -47 | -47
- O=Cc1cccc(NC(O)=CC(F)(F)F)c1: O=Cc1cccc(NC(=O)CC(F)(F)F)c1 | -85 | -86